Conformers (computed, isolated molecules, atoms numbered as in the SMILES, hydrogens last, from a machine-learned potential, ±0.004 eV):

O=C/C=C/CCF

conformer: shape | energy above the lowest (eV)
1: O1-C2-C3-C4 179°; C3-C4-C5-C6 122°; C4-C5-C6-F7 62° | 0.000
2: O1-C2-C3-C4 -179°; C3-C4-C5-C6 -4°; C4-C5-C6-F7 66° | 0.029
3: O1-C2-C3-C4 -4°; C3-C4-C5-C6 115°; C4-C5-C6-F7 -65° | 0.100
4: O1-C2-C3-C4 0°; C3-C4-C5-C6 -124°; C4-C5-C6-F7 -63° | 0.105
5: O1-C2-C3-C4 2°; C3-C4-C5-C6 7°; C4-C5-C6-F7 -67° | 0.105

O=C/C=C\CCF

1: O1-C2-C3-C4 -16°; C3-C4-C5-C6 89°; C4-C5-C6-F7 61° | 0.000
2: O1-C2-C3-C4 179°; C3-C4-C5-C6 -123°; C4-C5-C6-F7 -62° | 0.004
3: O1-C2-C3-C4 -16°; C3-C4-C5-C6 87°; C4-C5-C6-F7 174° | 0.035
4: O1-C2-C3-C4 173°; C3-C4-C5-C6 -1°; C4-C5-C6-F7 69° | 0.139

C[C@@H](CC(F)(F)F)S(C)(=O)=O

1: C1-C2-C3-C4 -71°; C2-C3-C4-F5 -51°; C1-C2-S8-C9 62° | 0.000
2: C1-C2-C3-C4 -80°; C2-C3-C4-F5 -57°; C1-C2-S8-C9 166° | 0.024
3: C1-C2-C3-C4 -161°; C2-C3-C4-F5 163°; C1-C2-S8-C9 152° | 0.088
4: C1-C2-C3-C4 38°; C2-C3-C4-F5 52°; C1-C2-S8-C9 -50° | 0.106
5: C1-C2-C3-C4 -172°; C2-C3-C4-F5 42°; C1-C2-S8-C9 -78° | 0.180

C[Si](C)(C)[C@@H]1CC[C@@H](CO[C@@H]2CCN[C@@H](CN)CC2)CCS1

1: C1-Si2-C5-C6 -50°; C7-C8-C9-O10 62°; C8-C9-O10-C11 175°; C9-O10-C11-C12 -82°; N14-C15-C16-N17 -57° | 0.000
2: C1-Si2-C5-C6 -171°; C7-C8-C9-O10 179°; C8-C9-O10-C11 110°; C9-O10-C11-C12 -67°; N14-C15-C16-N17 -58° | 0.061
3: C1-Si2-C5-C6 69°; C7-C8-C9-O10 -67°; C8-C9-O10-C11 170°; C9-O10-C11-C12 -85°; N14-C15-C16-N17 -60° | 0.068
4: C1-Si2-C5-C6 -50°; C7-C8-C9-O10 -59°; C8-C9-O10-C11 -83°; C9-O10-C11-C12 -88°; N14-C15-C16-N17 -61° | 0.090
5: C1-Si2-C5-C6 69°; C7-C8-C9-O10 -65°; C8-C9-O10-C11 178°; C9-O10-C11-C12 -85°; N14-C15-C16-N17 -52° | 0.092

C[Si](C)(C)[C@@H]1CC[C@@H](CO[C@@H]2CCN[C@H](CN)CC2)CCS1

1: C1-Si2-C5-C6 -47°; C7-C8-C9-O10 71°; C8-C9-O10-C11 169°; C9-O10-C11-C12 -171°; N14-C15-C16-N17 175° | 0.000
2: C1-Si2-C5-C6 54°; C7-C8-C9-O10 71°; C8-C9-O10-C11 -178°; C9-O10-C11-C12 -153°; N14-C15-C16-N17 57° | 0.128
3: C1-Si2-C5-C6 72°; C7-C8-C9-O10 -57°; C8-C9-O10-C11 176°; C9-O10-C11-C12 -169°; N14-C15-C16-N17 179° | 0.180
4: C1-Si2-C5-C6 69°; C7-C8-C9-O10 -96°; C8-C9-O10-C11 58°; C9-O10-C11-C12 -160°; N14-C15-C16-N17 52° | 0.184
5: C1-Si2-C5-C6 176°; C7-C8-C9-O10 -54°; C8-C9-O10-C11 180°; C9-O10-C11-C12 -80°; N14-C15-C16-N17 175° | 0.200

C[Si](C)(C)[C@@H]1CC[C@@H](CO[C@H]2CCN[C@@H](CN)CC2)CCS1

1: C1-Si2-C5-C6 73°; C7-C8-C9-O10 66°; C8-C9-O10-C11 -179°; C9-O10-C11-C12 166°; N14-C15-C16-N17 -175° | 0.000
2: C1-Si2-C5-C6 -172°; C7-C8-C9-O10 -176°; C8-C9-O10-C11 -171°; C9-O10-C11-C12 157°; N14-C15-C16-N17 -58° | 0.052
3: C1-Si2-C5-C6 -53°; C7-C8-C9-O10 -176°; C8-C9-O10-C11 -168°; C9-O10-C11-C12 159°; N14-C15-C16-N17 -58° | 0.053
4: C1-Si2-C5-C6 68°; C7-C8-C9-O10 -176°; C8-C9-O10-C11 168°; C9-O10-C11-C12 65°; N14-C15-C16-N17 -61° | 0.083
5: C1-Si2-C5-C6 -49°; C7-C8-C9-O10 -61°; C8-C9-O10-C11 170°; C9-O10-C11-C12 65°; N14-C15-C16-N17 -167° | 0.135